Bond lengths and angles, calculated (isolated molecules, atoms numbered as in the SMILES, hydrogens last)

CC(=O)N[C@@]12CNCO[C@@H]1C[C@@H]1NCC[C@H]12

bond: length (Å)
- C1-C2: 1.511
- C2=O3: 1.220
- C2-N4: 1.361
- N4-C5: 1.460
- C5-C6: 1.537
- C6-N7: 1.456
- N7-C8: 1.433
- C8-O9: 1.422
- O9-C10: 1.424
- C10-C11: 1.551
- C11-C12: 1.521
- C12-N13: 1.457
- N13-C14: 1.487
- C14-C15: 1.574
- C15-C16: 1.519
- C10-C5: 1.573
- C16-C12: 1.520
- C16-C5: 1.522
- C1-H17: 1.086
- C1-H18: 1.089
- C1-H19: 1.088
- N4-H20: 1.004
- C6-H21: 1.091
- C6-H22: 1.089
- N7-H23: 1.012
- C8-H24: 1.094
- C8-H25: 1.086
- C10-H26: 1.090
- C11-H27: 1.087
- C11-H28: 1.090
- C12-H29: 1.095
- N13-H30: 1.014
- C14-H31: 1.088
- C14-H32: 1.089
- C15-H33: 1.088
- C15-H34: 1.092
- C16-H35: 1.096

angle: value (degrees)
- C1-C2-O3: 121.7
- C1-C2-N4: 115.1
- O3-C2-N4: 123.2
- C2-N4-C5: 125.2
- N4-C5-C6: 109.1
- N4-C5-C10: 110.3
- N4-C5-C16: 109.0
- C6-C5-C10: 113.1
- C6-C5-C16: 116.2
- C10-C5-C16: 98.7
- C5-C6-N7: 114.3
- C6-N7-C8: 110.0
- N7-C8-O9: 112.8
- C8-O9-C10: 112.4

CC(=O)N[C@@]12CSCC[C@H]1CC[C@@H](O)[C@H]2C(C)=O

bond: length (Å)
- C1-C2: 1.509
- C2=O3: 1.221
- C2-N4: 1.362
- N4-C5: 1.455
- C5-C6: 1.539
- C6-S7: 1.799
- S7-C8: 1.803
- C8-C9: 1.519
- C9-C10: 1.528
- C10-C11: 1.525
- C11-C12: 1.519
- C12-C13: 1.514
- C13-O14: 1.419
- C13-C15: 1.543
- C15-C16: 1.527
- C16-C17: 1.506
- C16=O18: 1.218
- C10-C5: 1.553
- C15-C5: 1.564
- C1-H19: 1.090
- C1-H20: 1.089
- C1-H21: 1.085
- N4-H22: 1.006
- C6-H23: 1.082
- C6-H24: 1.093
- C8-H25: 1.093
- C8-H26: 1.089
- C9-H27: 1.091
- C9-H28: 1.094
- C10-H29: 1.098
- C11-H30: 1.093
- C11-H31: 1.091
- C12-H32: 1.090
- C12-H33: 1.093
- C13-H34: 1.096
- O14-H35: 0.967
- C15-H36: 1.096
- C17-H37: 1.090
- C17-H38: 1.088
- C17-H39: 1.087

angle: value (degrees)
- C1-C2-O3: 121.8
- C1-C2-N4: 114.2
- O3-C2-N4: 123.9
- C2-N4-C5: 125.7
- N4-C5-C6: 111.8
- N4-C5-C10: 108.8
- N4-C5-C15: 110.6
- C6-C5-C10: 107.1
- C6-C5-C15: 110.2
- C10-C5-C15: 108.2
- C5-C6-S7: 114.2
- C6-S7-C8: 97.3
- S7-C8-C9: 111.8
- C8-C9-C10: 113.3

CC(=O)N[C@@]12N[C@@](C)(C(F)(F)F)C[C@@H]1CCCC[C@H]2C(C)C

bond: length (Å)
- C1-C2: 1.509
- C2=O3: 1.222
- C2-N4: 1.358
- N4-C5: 1.482
- C5-N6: 1.454
- N6-C7: 1.465
- C7-C8: 1.528
- C7-C9: 1.527
- C9-F10: 1.342
- C9-F11: 1.339
- C9-F12: 1.337
- C7-C13: 1.537
- C13-C14: 1.535
- C14-C15: 1.532
- C15-C16: 1.527
- C16-C17: 1.523
- C17-C18: 1.527
- C18-C19: 1.536
- C19-C20: 1.546
- C20-C21: 1.527
- C20-C22: 1.530
- C14-C5: 1.548
- C19-C5: 1.543
- C1-H23: 1.090
- C1-H24: 1.089
- C1-H25: 1.086
- N4-H26: 1.005
- N6-H27: 1.013
- C8-H28: 1.089
- C8-H29: 1.088
- C8-H30: 1.087
- C13-H31: 1.089
- C13-H32: 1.088
- C14-H33: 1.094
- C15-H34: 1.092
- C15-H35: 1.092
- C16-H36: 1.095
- C16-H37: 1.092
- C17-H38: 1.092
- C17-H39: 1.094
- C18-H40: 1.090
- C18-H41: 1.095
- C19-H42: 1.092
- C20-H43: 1.089
- C21-H44: 1.090
- C21-H45: 1.090
- C21-H46: 1.093
- C22-H47: 1.091
- C22-H48: 1.090
- C22-H49: 1.087

angle: value (degrees)
- C1-C2-O3: 121.4
- C1-C2-N4: 114.9
- O3-C2-N4: 123.7
- C2-N4-C5: 126.2
- N4-C5-N6: 112.4
- N4-C5-C14: 105.8
- N4-C5-C19: 112.1
- N6-C5-C14: 102.5
- N6-C5-C19: 109.7
- C14-C5-C19: 114.0
- C5-N6-C7: 111.7
- N6-C7-C8: 109.8
- N6-C7-C9: 111.7
- N6-C7-C13: 104.6

CC(=O)N[C@@]12N[C@@](C)(C(F)(F)F)C[C@H]1CCCC[C@@H]2C(C)C

bond: length (Å)
- C1-C2: 1.508
- C2=O3: 1.224
- C2-N4: 1.355
- N4-C5: 1.477
- C5-N6: 1.454
- N6-C7: 1.458
- C7-C8: 1.528
- C7-C9: 1.526
- C9-F10: 1.341
- C9-F11: 1.341
- C9-F12: 1.339
- C7-C13: 1.534
- C13-C14: 1.532
- C14-C15: 1.526
- C15-C16: 1.522
- C16-C17: 1.524
- C17-C18: 1.532
- C18-C19: 1.533
- C19-C20: 1.544
- C20-C21: 1.528
- C20-C22: 1.526
- C14-C5: 1.547
- C19-C5: 1.565
- C1-H23: 1.088
- C1-H24: 1.086
- C1-H25: 1.089
- N4-H26: 1.003
- N6-H27: 1.011
- C8-H28: 1.089
- C8-H29: 1.088
- C8-H30: 1.088
- C13-H31: 1.088
- C13-H32: 1.091
- C14-H33: 1.093
- C15-H34: 1.093
- C15-H35: 1.095
- C16-H36: 1.094
- C16-H37: 1.092
- C17-H38: 1.093
- C17-H39: 1.091
- C18-H40: 1.090
- C18-H41: 1.093
- C19-H42: 1.091
- C20-H43: 1.089
- C21-H44: 1.090
- C21-H45: 1.091
- C21-H46: 1.090
- C22-H47: 1.088
- C22-H48: 1.091
- C22-H49: 1.091

angle: value (degrees)
- C1-C2-O3: 121.8
- C1-C2-N4: 115.9
- O3-C2-N4: 122.3
- C2-N4-C5: 121.8
- N4-C5-N6: 111.8
- N4-C5-C14: 108.3
- N4-C5-C19: 107.5
- N6-C5-C14: 101.0
- N6-C5-C19: 111.7
- C14-C5-C19: 116.5
- C5-N6-C7: 112.5
- N6-C7-C8: 110.1
- N6-C7-C9: 111.7
- N6-C7-C13: 104.1

CC(=O)N[C@@]12N[C@](C)(C(F)(F)F)C[C@@H]1CCCC[C@@H]2C(C)C

bond: length (Å)
- C1-C2: 1.511
- C2=O3: 1.225
- C2-N4: 1.354
- N4-C5: 1.489
- C5-N6: 1.450
- N6-C7: 1.453
- C7-C8: 1.529
- C7-C9: 1.525
- C9-F10: 1.334
- C9-F11: 1.339
- C9-F12: 1.344
- C7-C13: 1.527
- C13-C14: 1.528
- C14-C15: 1.531
- C15-C16: 1.525
- C16-C17: 1.521
- C17-C18: 1.526
- C18-C19: 1.535
- C19-C20: 1.547
- C20-C21: 1.527
- C20-C22: 1.528
- C14-C5: 1.565
- C19-C5: 1.545
- C1-H23: 1.088
- C1-H24: 1.088
- C1-H25: 1.088
- N4-H26: 1.006
- N6-H27: 1.014
- C8-H28: 1.089
- C8-H29: 1.089
- C8-H30: 1.089
- C13-H31: 1.089
- C13-H32: 1.088
- C14-H33: 1.092
- C15-H34: 1.093
- C15-H35: 1.095
- C16-H36: 1.092
- C16-H37: 1.092
- C17-H38: 1.095
- C17-H39: 1.092
- C18-H40: 1.093
- C18-H41: 1.090
- C19-H42: 1.098
- C20-H43: 1.090
- C21-H44: 1.092
- C21-H45: 1.091
- C21-H46: 1.090
- C22-H47: 1.091
- C22-H48: 1.086
- C22-H49: 1.090

angle: value (degrees)
- C1-C2-O3: 120.6
- C1-C2-N4: 115.2
- O3-C2-N4: 124.2
- C2-N4-C5: 128.5
- N4-C5-N6: 112.2
- N4-C5-C14: 105.7
- N4-C5-C19: 107.7
- N6-C5-C14: 104.0
- N6-C5-C19: 112.1
- C14-C5-C19: 115.2
- C5-N6-C7: 111.1
- N6-C7-C8: 114.2
- N6-C7-C9: 107.5
- N6-C7-C13: 102.1

CC(=O)N[C@@]12NCC[C@@H]1[C@@H](CCO)CC[C@H](C(F)F)S2

bond: length (Å)
- C1-C2: 1.510
- C2=O3: 1.218
- C2-N4: 1.365
- N4-C5: 1.461
- C5-N6: 1.441
- N6-C7: 1.453
- C7-C8: 1.517
- C8-C9: 1.536
- C9-C10: 1.530
- C10-C11: 1.533
- C11-C12: 1.520
- C12-O13: 1.419
- C10-C14: 1.544
- C14-C15: 1.526
- C15-C16: 1.521
- C16-C17: 1.513
- C17-F18: 1.363
- C17-F19: 1.358
- C16-S20: 1.813
- C9-C5: 1.566
- S20-C5: 1.835
- C1-H21: 1.088
- C1-H22: 1.088
- C1-H23: 1.087
- N4-H24: 1.004
- N6-H25: 1.011
- C7-H26: 1.088
- C7-H27: 1.098
- C8-H28: 1.092
- C8-H29: 1.088
- C9-H30: 1.097
- C10-H31: 1.094
- C11-H32: 1.094
- C11-H33: 1.092
- C12-H34: 1.088
- C12-H35: 1.095
- O13-H36: 0.959
- C14-H37: 1.096
- C14-H38: 1.090
- C15-H39: 1.092
- C15-H40: 1.091
- C16-H41: 1.093
- C17-H42: 1.089

angle: value (degrees)
- C1-C2-O3: 121.7
- C1-C2-N4: 115.3
- O3-C2-N4: 123.0
- C2-N4-C5: 124.8
- N4-C5-N6: 114.0
- N4-C5-C9: 108.2
- N4-C5-S20: 111.9
- N6-C5-C9: 104.9
- N6-C5-S20: 102.2
- C9-C5-S20: 115.5
- C5-N6-C7: 108.6
- N6-C7-C8: 100.9
- C7-C8-C9: 103.0
- C8-C9-C10: 115.1